Calculated positions (nm) and forces (kJ/mol/nm, ±9), distorted molecules. Atoms in the order of the SMILES, hydrogens last

C=CCC/C(=N/O)c1ccc(C)cc1

Energy above the relaxed shape: 602.6 kJ/mol

Positions:
C1 0.3158 0.0387 0.0049
C2 0.3086 -0.0723 -0.0473
C3 0.1908 -0.0884 -0.1422
C4 0.1031 -0.2137 -0.1213
C5 0.0284 -0.1857 0.0094
N6 0.0476 -0.2415 0.1147
O7 -0.0220 -0.2109 0.2360
C8 -0.0490 -0.0481 0.0212
C9 -0.0475 0.0474 0.1168
C10 -0.1126 0.1546 0.1172
C11 -0.2083 0.1782 0.0198
C12 -0.2902 0.3099 0.0145
C13 -0.2191 0.0815 -0.0973
C14 -0.1531 -0.0329 -0.0882
H15 0.3898 0.0542 0.1000
H16 0.2642 0.1159 -0.0111
H17 0.3674 -0.1610 -0.0171
H18 0.1427 -0.0023 -0.1709
H19 0.2472 -0.1298 -0.2468
H20 0.1409 -0.2958 -0.0824
H21 0.0253 -0.2362 -0.1813
H22 -0.0079 -0.2934 0.2986
H23 0.0303 0.0112 0.1957
H24 -0.1019 0.2349 0.2012
H25 -0.3311 0.3384 -0.0853
H26 -0.3824 0.2797 0.0622
H27 -0.2395 0.3945 0.0585
H28 -0.2904 0.1074 -0.1710
H29 -0.1408 -0.1005 -0.1523

Forces:
C1 7157 1327 7960
C2 -2438 -6374 -2928
C3 3988 -5500 -4028
C4 -1022 4741 3986
C5 -2622 7119 -1012
N6 1818 -5622 4361
O7 218 -1231 605
C8 -3428 -2102 -4512
C9 7602 -8278 2713
C10 -4938 8359 1374
C11 -111 212 -3410
C12 -371 -1678 -860
C13 -1071 3403 3558
C14 3722 3230 6606
H15 -1381 -220 -2427
H16 -4158 5564 -1517
H17 -440 637 -354
H18 -1201 1801 -126
H19 -1190 1435 1959
H20 3159 -4038 368
H21 -1817 -385 -2928
H22 6 2274 -2357
H23 -1384 1545 -840
H24 -132 -1543 -1509
H25 940 -325 319
H26 -290 605 839
H27 -91 31 323
H28 -484 60 -785
H29 -38 -5042 -5379

C[C@H](CC(C)(C)C)OS(=O)(=O)O

Energy above the relaxed shape: 130.3 kJ/mol

Positions:
C1 -0.2624 -0.1079 -0.0296
C2 -0.1204 -0.0665 0.0042
C3 -0.0791 0.0614 -0.0521
C4 0.0549 0.1323 -0.0143
C5 0.1760 0.0660 -0.0717
C6 0.0533 0.2745 -0.0432
C7 0.0754 0.1164 0.1449
O8 -0.0261 -0.1716 -0.0628
S9 0.0110 -0.2987 0.0150
O10 -0.1047 -0.3381 0.0904
O11 0.0751 -0.3792 -0.0797
O12 0.1170 -0.2424 0.1230
H13 -0.3322 -0.0398 0.0135
H14 -0.2707 -0.1027 -0.1418
H15 -0.2769 -0.2053 -0.0022
H16 -0.0980 -0.0792 0.1084
H17 -0.0837 0.0691 -0.1655
H18 -0.1447 0.1344 -0.0183
H19 0.2632 0.1111 -0.0572
H20 0.1584 0.0634 -0.1818
H21 0.1855 -0.0394 -0.0545
H22 0.0386 0.2838 -0.1508
H23 0.1454 0.3211 -0.0224
H24 -0.0262 0.3272 0.0044
H25 0.1670 0.1680 0.1750
H26 -0.0110 0.1583 0.1992
H27 0.0894 0.0113 0.1837
H28 0.1968 -0.2446 0.0803

Forces:
C1 1390 1873 -2464
C2 679 -2237 -646
C3 2108 1838 -2097
C4 580 -3352 4105
C5 -3413 -2016 -3380
C6 -790 618 -1882
C7 -391 -511 -163
O8 -739 1364 -18
S9 -2099 1024 1382
O10 1442 -158 -333
O11 809 -950 -152
O12 -3565 -628 923
H13 -504 355 385
H14 -112 33 1020
H15 -594 -2202 896
H16 -48 277 521
H17 -243 -633 1125
H18 -1864 1085 579
H19 3403 2044 918
H20 390 260 263
H21 -97 -439 741
H22 -90 347 -221
H23 1083 516 455
H24 -571 379 474
H25 -199 217 -70
H26 341 34 -98
H27 -258 846 -792
H28 3352 11 -1472

CC(C)(C)C/C=C/C(F)F

Energy above the relaxed shape: 485.1 kJ/mol

Positions:
C1 -0.1601 0.0810 -0.0049
C2 -0.0963 -0.0295 -0.0918
C3 -0.1224 -0.1726 -0.0200
C4 -0.1567 -0.0329 -0.2308
C5 0.0608 -0.0189 -0.0981
C6 0.1140 -0.0274 0.0509
C7 0.1846 0.0991 0.1034
C8 0.2608 0.0909 0.2261
F9 0.3874 0.1156 0.2194
F10 0.2088 0.1675 0.3128
H11 -0.2768 0.0660 0.0066
H12 -0.1254 0.0808 0.1093
H13 -0.1263 0.1799 -0.0298
H14 -0.0887 -0.2525 -0.0726
H15 -0.2258 -0.1988 -0.0159
H16 -0.1013 -0.1684 0.0871
H17 -0.1103 0.0743 -0.2734
H18 -0.2618 -0.0275 -0.2170
H19 -0.1124 -0.1104 -0.2800
H20 0.0931 -0.0916 -0.1513
H21 0.0712 0.0844 -0.1437
H22 0.1374 -0.1055 0.0920
H23 0.2025 0.1823 0.0515
H24 0.2401 -0.0258 0.2803

Forces:
C1 -843 -1143 2963
C2 40 -2343 2096
C3 -1657 3541 1086
C4 2010 5276 1427
C5 -3860 5865 5392
C6 1473 14198 -5126
C7 -2559 -8200 -1287
C8 -2032 -6894 1112
F9 2402 522 -660
F10 -1535 3495 3262
H11 2201 626 -696
H12 -482 -579 -2217
H13 -437 582 -776
H14 2020 -2164 -1298
H15 -1306 420 -229
H16 781 -209 -295
H17 -1610 -2589 315
H18 -886 -220 -684
H19 460 -2014 -1752
H20 2376 -4497 -3582
H21 809 -1187 524
H22 1759 -8153 4464
H23 -133 3070 -2321
H24 1010 2597 -1717

C=C[C@H](OC)OC/C=C\CC(C)=O

Energy above the relaxed shape: 32.5 kJ/mol

Positions:
C1 -0.2528 -0.0303 -0.2811
C2 -0.2336 -0.1136 -0.1770
C3 -0.1424 -0.0763 -0.0606
O4 -0.0242 -0.1531 -0.0571
C5 0.0661 -0.1162 -0.1591
O6 -0.2157 -0.1072 0.0549
C7 -0.1481 -0.0719 0.1752
C8 -0.1293 0.0791 0.1892
C9 -0.0147 0.1401 0.1867
C10 0.1226 0.0768 0.1688
C11 0.1975 0.1355 0.0525
C12 0.3420 0.0869 0.0366
O13 0.1485 0.2180 -0.0233
H14 -0.2107 0.0653 -0.2772
H15 -0.3127 -0.0627 -0.3649
H16 -0.2713 -0.2115 -0.1733
H17 -0.1144 0.0316 -0.0683
H18 0.0252 -0.1440 -0.2614
H19 0.0853 -0.0100 -0.1622
H20 0.1575 -0.1674 -0.1448
H21 -0.0538 -0.1310 0.1810
H22 -0.2139 -0.1094 0.2533
H23 -0.2221 0.1328 0.2002
H24 -0.0098 0.2445 0.1950
H25 0.1779 0.0925 0.2621
H26 0.1169 -0.0303 0.1563
H27 0.3402 -0.0238 0.0244
H28 0.3836 0.1294 -0.0505
H29 0.4016 0.1095 0.1243

Forces:
C1 -461 -1987 940
C2 1191 1655 -216
C3 -941 81 -421
O4 211 51 -77
C5 -1317 -177 -1610
O6 340 462 -382
C7 475 -90 222
C8 -1579 -2163 -20
C9 2252 -298 -343
C10 -1041 421 509
C11 654 589 -334
C12 -1223 -1110 352
O13 306 -707 523
H14 468 1270 -230
H15 -3 232 -77
H16 -530 -1077 -18
H17 -172 -483 244
H18 424 220 1052
H19 -19 487 188
H20 794 -610 308
H21 -519 629 28
H22 -3 109 103
H23 -56 244 10
H24 -109 1282 117
H25 264 41 -196
H26 0 -324 -153
H27 49 647 165
H28 514 532 -839
H29 28 75 152

CC(=O)NCC(=O)OC(=O)C[SiH3]

Energy above the relaxed shape: 490.5 kJ/mol

Positions:
C1 0.1630 0.0626 -0.2064
C2 0.1246 -0.0696 -0.1349
O3 0.0724 -0.1618 -0.1928
N4 0.1395 -0.0585 0.0015
C5 0.1176 -0.1879 0.0694
C6 -0.0353 -0.2244 0.0914
O7 -0.0648 -0.3211 0.1077
O8 -0.1272 -0.1103 0.0874
C9 -0.0972 -0.0102 0.1603
O10 -0.0045 0.0195 0.2488
C11 -0.1980 0.1070 0.1286
Si12 -0.1365 0.1954 -0.0264
H13 0.0767 0.0825 -0.2872
H14 0.2529 0.0370 -0.2574
H15 0.1796 0.1512 -0.1527
H16 0.1779 0.0020 0.0501
H17 0.1564 -0.1822 0.1770
H18 0.1479 -0.2643 0.0208
H19 -0.3042 0.0690 0.1050
H20 -0.2021 0.1928 0.2175
H21 -0.2506 0.3153 -0.0574
H22 -0.1380 0.1125 -0.1404
H23 -0.0206 0.2555 -0.0040

Forces:
C1 -2541 -1709 -2577
C2 -210 3600 372
O3 369 -469 438
N4 -4662 -10299 -5127
C5 -3167 6294 4891
C6 9105 20843 -3670
O7 -7808 -21527 3643
O8 404 -2060 -429
C9 1155 6400 4390
O10 -3113 -2761 -3896
C11 -502 605 1476
Si12 -5272 1038 147
H13 2015 -430 1674
H14 696 64 -778
H15 29 808 1213
H16 4455 7353 4769
H17 -292 -97 -1617
H18 2485 -4763 -3259
H19 1583 454 507
H20 186 -2466 -2137
H21 1572 -1558 410
H22 173 -867 -980
H23 3342 1550 540

C=C/C=C(\O)C(=O)C(C)=O

Energy above the relaxed shape: 44.2 kJ/mol

Positions:
C1 -0.2214 0.2752 -0.0732
C2 -0.1875 0.1523 -0.1087
C3 -0.0682 0.0846 -0.0450
C4 -0.0341 -0.0406 -0.0873
O5 -0.0971 -0.1092 -0.1836
C6 0.0715 -0.1192 -0.0212
O7 0.0957 -0.2293 -0.0570
C8 0.1592 -0.0625 0.0963
C9 0.2112 -0.1601 0.1928
O10 0.1835 0.0588 0.0963
H11 -0.1747 0.3282 0.0082
H12 -0.3049 0.3277 -0.1218
H13 -0.2314 0.1026 -0.1897
H14 -0.0213 0.1335 0.0289
H15 -0.0498 -0.1944 -0.1872
H16 0.2634 -0.2361 0.1391
H17 0.2750 -0.1074 0.2657
H18 0.1250 -0.2066 0.2427

Forces:
C1 -1165 966 -102
C2 2588 -423 1276
C3 -3556 -1679 -3691
C4 517 946 1322
O5 -39 -180 -288
C6 295 2677 1610
O7 388 -2957 -1106
C8 -638 2607 -1372
C9 -205 431 1028
O10 -94 -1864 308
H11 216 -30 67
H12 440 -312 206
H13 -706 -601 -875
H14 1724 1266 2292
H15 -211 125 -110
H16 404 -584 -184
H17 -270 -393 -344
H18 313 3 -37

Nc1ccc([C@H]2C=C(CO)C2)cc1

Energy above the relaxed shape: 939.2 kJ/mol

Positions:
N1 -0.2918 -0.2942 0.2005
C2 -0.2119 -0.2059 0.1646
C3 -0.2721 -0.0893 0.1645
C4 -0.2069 0.0327 0.1195
C5 -0.0402 0.0167 0.0725
C6 0.0123 0.1226 0.0201
C7 0.1553 0.1220 0.0035
C8 0.1838 0.1172 -0.1279
C9 0.2944 0.1307 -0.2004
O10 0.4160 0.1552 -0.1352
C11 0.0520 0.1308 -0.1627
C12 -0.0231 -0.1089 0.0426
C13 -0.0879 -0.2126 0.0957
H14 -0.2723 -0.3862 0.1313
H15 -0.3865 -0.2855 0.1989
H16 -0.3649 -0.0670 0.2179
H17 -0.2243 0.1350 0.1349
H18 -0.0391 0.2130 0.0335
H19 0.2471 0.1180 0.0895
H20 0.3088 0.0281 -0.2689
H21 0.2786 0.2170 -0.2846
H22 0.4279 0.2132 -0.0789
H23 0.0006 0.2299 -0.2090
H24 -0.0026 0.0425 -0.2269
H25 0.0869 -0.1373 -0.0260
H26 -0.0481 -0.3170 0.0769

Forces:
N1 -55 -12654 -424
C2 5045 3911 -3698
C3 -99 10003 -142
C4 4774 -3884 368
C5 -10520 -2347 3374
C6 3352 5216 -5653
C7 6419 -92 2845
C8 -2094 632 5691
C9 5353 577 -6504
O10 -678 -9688 -8475
C11 -8588 -383 -3287
C12 6340 -2780 -2473
C13 -1558 -4979 1056
H14 -711 2397 2865
H15 -2625 1071 87
H16 -82 -630 -407
H17 -1155 984 240
H18 -267 1401 529
H19 -2589 88 -1823
H20 -9 2460 1567
H21 133 -1809 1603
H22 455 8657 8001
H23 1653 -1764 910
H24 1202 1663 1617
H25 -3190 713 1976
H26 -505 1234 157